Conformers, calculated (gas phase, atoms numbered as in the SMILES, hydrogens last, machine-learned potential, ±0.004 eV)

**CO[C@@H]1C(=O)OC[C@@H]1CCO**

| conformer | shape | ΔE (eV) |
| --- | --- | --- |
| 1 | C1-O2-C3-C4 -71°; C7-C8-C9-C10 177°; C8-C9-C10-O11 59°; C9-C10-O11-H23 32°; hydrogen bond O11-H···O2 2.16 Å | 0.000 |
| 2 | C1-O2-C3-C4 -72°; C7-C8-C9-C10 73°; C8-C9-C10-O11 -62°; C9-C10-O11-H23 -177° | 0.039 |
| 3 | C1-O2-C3-C4 -73°; C7-C8-C9-C10 -178°; C8-C9-C10-O11 -57°; C9-C10-O11-H23 -71° | 0.039 |
| 4 | C1-O2-C3-C4 -72°; C7-C8-C9-C10 67°; C8-C9-C10-O11 -64°; C9-C10-O11-H23 -72° | 0.054 |
| 5 | C1-O2-C3-C4 -77°; C7-C8-C9-C10 86°; C8-C9-C10-O11 -59°; C9-C10-O11-H23 -178° | 0.061 |

**CC(=O)ON[C@@H]1C[C@@H](S(N)(=O)=O)C[C@H]2SCCCN[C@H]2C1**

| conformer | shape | ΔE (eV) |
| --- | --- | --- |
| 1 | C1-C2-O4-N5 177°; C2-O4-N5-C6 101°; O4-N5-C6-C7 -171°; C7-C8-S9-N10 -172°; C8-S9-N10-H30 -117°; hydrogen bond N5-H···O3 2.03 Å | 0.000 |
| 2 | C1-C2-O4-N5 178°; C2-O4-N5-C6 -96°; O4-N5-C6-C7 -69°; C7-C8-S9-N10 66°; C8-S9-N10-H30 114°; hydrogen bond N5-H···O3 2.03 Å | 0.007 |
| 3 | C1-C2-O4-N5 -179°; C2-O4-N5-C6 -113°; O4-N5-C6-C7 -168°; C7-C8-S9-N10 63°; C8-S9-N10-H30 113° | 0.172 |
| 4 | C1-C2-O4-N5 179°; C2-O4-N5-C6 119°; O4-N5-C6-C7 70°; C7-C8-S9-N10 -61°; C8-S9-N10-H30 116°; hydrogen bond N5-H···O3 2.02 Å | 0.187 |
| 5 | C1-C2-O4-N5 180°; C2-O4-N5-C6 -115°; O4-N5-C6-C7 -176°; C7-C8-S9-N10 -67°; C8-S9-N10-H30 71° | 0.221 |

**CC(=O)OCC(=C=O)C(C)C**

| conformer | shape | ΔE (eV) |
| --- | --- | --- |
| 1 | C1-C2-O4-C5 180°; C2-O4-C5-C6 -91°; O4-C5-C6-C7 -100°; C5-C6-C9-C10 62° | 0.000 |
| 2 | C1-C2-O4-C5 178°; C2-O4-C5-C6 -77°; O4-C5-C6-C7 95°; C5-C6-C9-C10 58° | 0.004 |
| 3 | C1-C2-O4-C5 -178°; C2-O4-C5-C6 -176°; O4-C5-C6-C7 -110°; C5-C6-C9-C10 -173° | 0.028 |
| 4 | C1-C2-O4-C5 180°; C2-O4-C5-C6 176°; O4-C5-C6-C7 96°; C5-C6-C9-C10 54° | 0.059 |

**C=C/C=C/C=C/C=C\S(C)(=O)=O**

| conformer | shape | ΔE (eV) |
| --- | --- | --- |
| 1 | C1-C2-C3-C4 -180°; C3-C4-C5-C6 -180°; C5-C6-C7-C8 177°; C7-C8-S9-C10 -86° | 0.000 |
| 2 | C1-C2-C3-C4 -180°; C3-C4-C5-C6 -180°; C5-C6-C7-C8 -180°; C7-C8-S9-C10 -179° | 0.087 |
| 3 | C1-C2-C3-C4 -180°; C3-C4-C5-C6 16°; C5-C6-C7-C8 -177°; C7-C8-S9-C10 83° | 0.123 |
| 4 | C1-C2-C3-C4 180°; C3-C4-C5-C6 10°; C5-C6-C7-C8 180°; C7-C8-S9-C10 97° | 0.124 |
| 5 | C1-C2-C3-C4 25°; C3-C4-C5-C6 180°; C5-C6-C7-C8 -177°; C7-C8-S9-C10 82° | 0.134 |

**C=C/C=C/C=C\C=C/S(C)(=O)=O**

| conformer | shape | ΔE (eV) |
| --- | --- | --- |
| 1 | C1-C2-C3-C4 -179°; C3-C4-C5-C6 -179°; C5-C6-C7-C8 175°; C7-C8-S9-C10 -80° | 0.000 |
| 2 | C1-C2-C3-C4 180°; C3-C4-C5-C6 179°; C5-C6-C7-C8 -180°; C7-C8-S9-C10 -178° | 0.083 |
| 3 | C1-C2-C3-C4 -179°; C3-C4-C5-C6 38°; C5-C6-C7-C8 -168°; C7-C8-S9-C10 78° | 0.126 |
| 4 | C1-C2-C3-C4 -27°; C3-C4-C5-C6 -180°; C5-C6-C7-C8 -175°; C7-C8-S9-C10 80° | 0.133 |
| 5 | C1-C2-C3-C4 -178°; C3-C4-C5-C6 40°; C5-C6-C7-C8 -172°; C7-C8-S9-C10 -97° | 0.135 |

**C=C/C=C/C=C\C=C\S(C)(=O)=O**

| conformer | shape | ΔE (eV) |
| --- | --- | --- |
| 1 | C1-C2-C3-C4 -180°; C3-C4-C5-C6 -180°; C5-C6-C7-C8 -179°; C7-C8-S9-C10 112° | 0.000 |
| 2 | C1-C2-C3-C4 26°; C3-C4-C5-C6 -180°; C5-C6-C7-C8 179°; C7-C8-S9-C10 111° | 0.132 |
| 3 | C1-C2-C3-C4 26°; C3-C4-C5-C6 179°; C5-C6-C7-C8 179°; C7-C8-S9-C10 -114° | 0.134 |
| 4 | C1-C2-C3-C4 179°; C3-C4-C5-C6 36°; C5-C6-C7-C8 -170°; C7-C8-S9-C10 110° | 0.139 |
| 5 | C1-C2-C3-C4 180°; C3-C4-C5-C6 177°; C5-C6-C7-C8 -39°; C7-C8-S9-C10 -115° | 0.153 |